Isomers (computed, gas phase, 298.15 K)

**C8H9F3O2 (±2 kJ/mol)**

isomer: enthalpy above the lowest of these (kJ/mol)
O=C(CC1CC1)C(=O)CC(F)(F)F: 102
CC(=O)[C@H]1CCC=C1OC(F)(F)F: 41
O=C1O[C@H](C(F)(F)F)C[C@H]1C1CC1: 39
O=C[C@H]1CCC(=O)[C@H](C(F)(F)F)C1: 0

**C11H8N2O3 (±1.1 kJ/mol)**

N#Cc1ccc([C@H]2NC(=O)[C@H]2C(=O)O)cc1: 8
N#Cc1ccc([C@H]2NC(=O)[C@@H]2C(=O)O)cc1: 0

**C3H10BPS (±1.2 kJ/mol)**

CP(C)BCS: 98
CP(C)CBS: 0

**C9H9F3O2 (±1 kJ/mol)**

CC(=O)O/C=C/C=C\C=C/C(F)(F)F: 19
CC(=O)O/C=C/C=C/C=C\C(F)(F)F: 11
CC(=O)O/C=C/C=C\C=C\C(F)(F)F: 6
CC(=O)O/C=C/C=C/C=C/C(F)(F)F: 0

**C5H9NO (±0.7 kJ/mol)**

C=C[C@H]1O[C@H]1CN: 7
C=C[C@H]1O[C@@H]1CN: 0

**C2H4OS (±0.9 kJ/mol)**

S[C@H]1CO1: 63
O[C@H]1CS1: 0

**C8H10O (±0.8 kJ/mol)**

C#CC[C@H]1C[C@H]1/C=C/O: 15
C#CC[C@H]1C[C@@H]1/C=C/O: 14
C#CC[C@H]1C[C@H]1/C=C\O: 9
C#CC[C@H]1C[C@@H]1/C=C\O: 0

**C13H19N3O2 (±1.2 kJ/mol)**

O=C(N[C@]12CCCCC[C@@H]1NCC2)c1ncco1: 1
O=C(N[C@]12CCCCC[C@H]1NCC2)c1ncco1: 0